# Calculated bond dissociation enthalpy by substituent (gas phase, 298.15 K, from a machine-learned potential, ±2 kJ/mol)

substituent: molecule; product; bond dissociation enthalpy (kJ/mol)
dihydroxyboryl: C=CCC(CC=O)B(O)O; C=CCC([CH]C=O)B(O)O + [H]; 362
cyclobutyl: C=CCC(CC=O)C1CCC1; C=CCC([CH]C=O)C1CCC1 + [H]; 377
allyl: C=CCC(CC=C)CC=O; C=CCC([CH]C=O)CC=C + [H]; 380
methyl: C=CCC(C)CC=O; C=CCC(C)[CH]C=O + [H]; 380
H: C=CCCCC=O; C=CCC[CH]C=O + [H]; 380
4-fluorophenyl: C=CCC(CC=O)c1ccc(F)cc1; C=CCC([CH]C=O)c1ccc(F)cc1 + [H]; 381